## Tautomeric equilibria (calculated, isolated molecules, 298.15 K, ±1.7 kJ/mol)

{"tautomer_a": "O=C(C=CO)C=CCCl", "tautomer_b": "O=CCC(=O)C=CCCl", "delta_h_a_to_b_kj_per_mol": 20.1, "delta_g_a_to_b_kj_per_mol": 14.9}
{"tautomer_a": "O=CC=C(O)C=CCCl", "tautomer_b": "O=CCC(=O)C=CCCl", "delta_h_a_to_b_kj_per_mol": 24.8, "delta_g_a_to_b_kj_per_mol": 18.7}
{"tautomer_a": "O=CC=C(O)C=CCO", "tautomer_b": "O=CCC(=O)C=CCO", "delta_h_a_to_b_kj_per_mol": 23.0, "delta_g_a_to_b_kj_per_mol": 17.4}
{"tautomer_a": "O=C(C=CO)C=CCO", "tautomer_b": "O=CCC(=O)C=CCO", "delta_h_a_to_b_kj_per_mol": 17.3, "delta_g_a_to_b_kj_per_mol": 9.5}
{"tautomer_a": "O=C(C=CO)C=CCS", "tautomer_b": "O=CCC(=O)C=CCS", "delta_h_a_to_b_kj_per_mol": -17.5, "delta_g_a_to_b_kj_per_mol": -19.2}
{"tautomer_a": "O=CC=C(O)C=CCS", "tautomer_b": "O=CCC(=O)C=CCS", "delta_h_a_to_b_kj_per_mol": 18.6, "delta_g_a_to_b_kj_per_mol": 13.8}
{"tautomer_a": "O=CCC(=O)CC=Cc1ccccc1", "tautomer_b": "O=CCC(=O)C=CCc1ccccc1", "delta_h_a_to_b_kj_per_mol": 0.6, "delta_g_a_to_b_kj_per_mol": 0.6}
{"tautomer_a": "O=CC=C(O)C=CCc1ccccc1", "tautomer_b": "O=CCC(=O)C=CCc1ccccc1", "delta_h_a_to_b_kj_per_mol": 23.1, "delta_g_a_to_b_kj_per_mol": 18.1}
{"tautomer_a": "O=C(C=CO)C=CCc1ccccc1", "tautomer_b": "O=CCC(=O)C=CCc1ccccc1", "delta_h_a_to_b_kj_per_mol": -20.9, "delta_g_a_to_b_kj_per_mol": -21.6}
{"tautomer_a": "O=CC=C(O)CC=Cc1ccccc1", "tautomer_b": "O=CCC(=O)C=CCc1ccccc1", "delta_h_a_to_b_kj_per_mol": 18.2, "delta_g_a_to_b_kj_per_mol": 13.9}